Enthalpies of homolysis (computed, isolated molecules, 298.15 K, ±2 kJ/mol):

Brc1coc(C2CC2)n1

bond: radicals formed, enthalpy of homolysis (kJ/mol)
- C-Br: [Br] + [c]1coc(C2CC2)n1, 357
- C-H: Brc1coc([C]2CC2)n1 + [H], 420
- C-H: Brc1coc(C2[CH]C2)n1 + [H], 457
- C-H: Brc1[c]oc(C2CC2)n1 + [H], 515
- C-C: Brc1co[c]n1 + [CH]1CC1, 519

O=[N+]([O-])Oc1ncccc1C(F)(F)F

- N-O: O=[N+][O-] + [O]c1ncccc1C(F)(F)F, 91
- C-O: [O][N+](=O)[O-] + FC(F)(F)c1[c]nccc1, 377
- C-C: O=[N+]([O-])Oc1[c]cccn1 + F[C](F)F, 457
- C-H: O=[N+]([O-])Oc1n[c]ccc1C(F)(F)F + [H], 457
- C-H: O=[N+]([O-])Oc1ncc[c]c1C(F)(F)F + [H], 479
- C-H: O=[N+]([O-])Oc1nc[c]cc1C(F)(F)F + [H], 481
- C-F: O=[N+]([O-])Oc1ncccc1[C](F)F + [F], 496